**Calculated proton affinities of CC(=O)Nc1ccc(S(C)(=O)=O)nc1 (gas phase, 298.15 K, from a machine-learned potential, ±0.6 kcal/mol)**

ion formed,atom,proton affinity (kcal/mol)
CC(=O)Nc1ccc(S(C)(=O)=O)[nH+]c1,N,220.2
CC(=O)Nc1ccc(S(C)(=O)=[OH+])nc1,O,205.0
CC(=[OH+])Nc1ccc(S(C)(=O)=O)nc1,O,201.0